## Enthalpies of isomers, calculated (gas phase, 298.15 K)

### C5H9N (±0.007 eV)

isomer: ΔH relative to the lowest isomer listed (eV)
- C=C/C=N/CC: 0.000
- C=C/C=N\CC: 0.171

### C8H12O3S (±0.01 eV)

- C=C[C@@H](CC(=O)O)S/C=C\CO: 0.000
- C=C[C@@H](CC(=O)O)S/C=C/CO: 0.036

### C6H11NOS (±0.018 eV)

- C[C@@]1(C(N)=O)CCSC1: 0.000
- CC(=O)N[C@@H]1CCCS1: 0.175
- NCC(=O)[C@@H]1CCSC1: 0.936
- C1N[C@@H]2SCC[C@@H]2CO1: 1.224
- C1CS[C@@H]2NCO[C@@H]2C1: 1.294